Enthalpies of homolysis (calculated, isolated molecules, 298.15 K, ±0.02 eV):

**CC(=O)CC(=O)OCC1CC1**

bond  radicals formed                                enthalpy of homolysis (eV)
C-H   CC(=O)CC(=O)OCC1[CH]C1 + [H] (hydrogen atom)   4.742
C-H   CC(=O)CC(=O)OC[C]1CC1 + [H] (hydrogen atom)    4.672
C-O   CC(=O)C[C]=O + [O]CC1CC1                       4.339
C-C   [CH2]OC(=O)CC(C)=O + [CH]1CC1                  4.323
C-H   CC(=O)CC(=O)O[CH]C1CC1 + [H] (hydrogen atom)   4.201
C-H   [CH2]C(=O)CC(=O)OCC1CC1 + [H] (hydrogen atom)  4.185
C-H   CC(=O)[CH]C(=O)OCC1CC1 + [H] (hydrogen atom)   4.011
C-O   CC(=O)CC([O])=O + [CH2]C1CC1                   3.836
C-C   [CH2]C(C)=O + O=[C]OCC1CC1                     3.731
C-C   [CH3] (methyl radical) + O=[C]CC(=O)OCC1CC1    3.704
C-C   C[C]=O (acetyl radical) + [CH2]C(=O)OCC1CC1    3.404

**CC(=O)CC(=O)OCCN**

bond  radicals formed                              enthalpy of homolysis (eV)
N-H   CC(=O)CC(=O)OCC[NH] + [H] (hydrogen atom)    4.378
C-H   CC(=O)CC(=O)O[CH]CN + [H] (hydrogen atom)    4.329
C-O   CC(=O)C[C]=O + NCC[O]                        4.328
C-H   [CH2]C(=O)CC(=O)OCCN + [H] (hydrogen atom)   4.169
C-H   CC(=O)[CH]C(=O)OCCN + [H] (hydrogen atom)    4.021
C-O   CC(=O)CC([O])=O + [CH2]CN                    3.965
C-H   CC(=O)CC(=O)OC[CH]N + [H] (hydrogen atom)    3.869
C-N   [CH2]COC(=O)CC(C)=O + [NH2] (amino radical)  3.778
C-C   [CH2]C(C)=O + NCCO[C]=O                      3.721
C-C   [CH3] (methyl radical) + NCCOC(=O)C[C]=O     3.668
C-C   [CH2]OC(=O)CC(C)=O + [CH2]N                  3.616
C-C   C[C]=O (acetyl radical) + [CH2]C(=O)OCCN     3.389

**CC(=O)CC(=O)OCNC(C)=O**

bond  radicals formed                                  enthalpy of homolysis (eV)
N-H   CC(=O)CC(=O)OC[N]C(C)=O + [H] (hydrogen atom)    4.798
C-H   [CH2]C(=O)NCOC(=O)CC(C)=O + [H] (hydrogen atom)  4.371
C-O   CC(=O)C[C]=O + CC(=O)NC[O]                       4.370
C-H   CC(=O)CC(=O)O[CH]NC(C)=O + [H] (hydrogen atom)   4.318
C-N   [CH2]OC(=O)CC(C)=O + CC([NH])=O                  4.311
C-N   CC(=O)CC(=O)OC[NH] + C[C]=O (acetyl radical)     4.262
C-H   [CH2]C(=O)CC(=O)OCNC(C)=O + [H] (hydrogen atom)  4.181
C-H   CC(=O)[CH]C(=O)OCNC(C)=O + [H] (hydrogen atom)   4.170
C-C   CC(=O)CC(=O)OCN[C]=O + [CH3] (methyl radical)    3.864
C-O   CC(=O)CC([O])=O + [CH2]NC(C)=O                   3.799
C-C   [CH2]C(C)=O + CC(=O)NCO[C]=O                     3.759
C-C   [CH3] (methyl radical) + CC(=O)NCOC(=O)C[C]=O    3.710
C-C   C[C]=O (acetyl radical) + [CH2]C(=O)OCNC(C)=O    3.381

**CC(=O)CC(=O)OCO**

bond  radicals formed                               enthalpy of homolysis (eV)
O-H   CC(=O)CC(=O)OC[O] + [H] (hydrogen atom)       4.660
C-O   [CH2]OC(=O)CC(C)=O + [OH] (hydroxyl radical)  4.381
C-O   CC(=O)C[C]=O + [O]CO                          4.288
C-H   CC(=O)CC(=O)O[CH]O + [H] (hydrogen atom)      4.283
C-H   [CH2]C(=O)CC(=O)OCO + [H] (hydrogen atom)     4.184
C-O   CC(=O)CC([O])=O + [CH2]O                      4.076
C-H   CC(=O)[CH]C(=O)OCO + [H] (hydrogen atom)      4.016
C-C   [CH2]C(C)=O + O=[C]OCO                        3.772
C-C   [CH3] (methyl radical) + O=[C]CC(=O)OCO       3.710
C-C   C[C]=O (acetyl radical) + [CH2]C(=O)OCO       3.378

**CC(=O)CC(=O)OCOC(C)=O**

bond  radicals formed                                  enthalpy of homolysis (eV)
C-H   CC(=O)CC(=O)O[CH]OC(C)=O + [H] (hydrogen atom)   4.405
C-H   [CH2]C(=O)OCOC(=O)CC(C)=O + [H] (hydrogen atom)  4.276
C-H   [CH2]C(=O)CC(=O)OCOC(C)=O + [H] (hydrogen atom)  4.198
C-O   CC(=O)CC(=O)OC[O] + C[C]=O (acetyl radical)      4.198
C-O   CC(=O)C[C]=O + CC(=O)OC[O]                       4.188
C-C   CC(=O)CC(=O)OCO[C]=O + [CH3] (methyl radical)    4.141
C-H   CC(=O)[CH]C(=O)OCOC(C)=O + [H] (hydrogen atom)   4.026
C-O   CC(=O)CC([O])=O + [CH2]OC(C)=O                   3.958
C-O   [CH2]OC(=O)CC(C)=O + CC([O])=O                   3.916
C-C   [CH2]C(C)=O + CC(=O)OCO[C]=O                     3.756
C-C   [CH3] (methyl radical) + CC(=O)OCOC(=O)C[C]=O    3.699
C-C   C[C]=O (acetyl radical) + [CH2]C(=O)OCOC(C)=O    3.395

**CC(=O)CC(=O)OCS**

bond  radicals formed                               enthalpy of homolysis (eV)
C-O   CC(=O)C[C]=O + [O]CS                          4.312
C-H   CC(=O)CC(=O)O[CH]S + [H] (hydrogen atom)      4.232
C-H   [CH2]C(=O)CC(=O)OCS + [H] (hydrogen atom)     4.190
C-H   CC(=O)[CH]C(=O)OCS + [H] (hydrogen atom)      4.019
S-H   CC(=O)CC(=O)OC[S] + [H] (hydrogen atom)       3.807
C-C   [CH2]C(C)=O + O=[C]OCS                        3.776
C-C   [CH3] (methyl radical) + O=[C]CC(=O)OCS       3.721
C-O   CC(=O)CC([O])=O + [CH2]S                      3.661
C-C   C[C]=O (acetyl radical) + [CH2]C(=O)OCS       3.389
C-S   [CH2]OC(=O)CC(C)=O + [SH] (sulfanyl radical)  3.259

**CC(=O)CC(=O)OCS(C)(=O)=O**

bond  radicals formed                                     enthalpy of homolysis (eV)
C-H   [CH2]S(=O)(=O)COC(=O)CC(C)=O + [H] (hydrogen atom)  4.550
C-H   CC(=O)CC(=O)O[CH]S(C)(=O)=O + [H] (hydrogen atom)   4.427
C-O   CC(=O)C[C]=O + CS(=O)(=O)C[O]                       4.387
C-H   [CH2]C(=O)CC(=O)OCS(C)(=O)=O + [H] (hydrogen atom)  4.189
C-H   CC(=O)[CH]C(=O)OCS(C)(=O)=O + [H] (hydrogen atom)   4.106
C-O   CC(=O)CC([O])=O + [CH2]S(C)(=O)=O                   3.911
C-C   [CH2]C(C)=O + CS(=O)(=O)CO[C]=O                     3.870
C-C   [CH3] (methyl radical) + CS(=O)(=O)COC(=O)C[C]=O    3.773
C-C   C[C]=O (acetyl radical) + [CH2]C(=O)OCS(C)(=O)=O    3.455
C-S   CC(=O)CC(=O)OC[S](=O)=O + [CH3] (methyl radical)    3.174
C-S   [CH2]OC(=O)CC(C)=O + C[S](=O)=O                     2.993

**CC(=O)CC(=O)OC[N+](=O)[O-]**

bond  radicals formed                                       enthalpy of homolysis (eV)
C-H   CC(=O)CC(=O)O[CH][N+](=O)[O-] + [H] (hydrogen atom)   4.344
C-O   CC(=O)C[C]=O + [O]C[N+](=O)[O-]                       4.286
C-H   [CH2]C(=O)CC(=O)OC[N+](=O)[O-] + [H] (hydrogen atom)  4.177
C-H   CC(=O)[CH]C(=O)OC[N+](=O)[O-] + [H] (hydrogen atom)   4.036
C-C   [CH2]C(C)=O + O=[C]OC[N+](=O)[O-]                     3.890
C-O   CC(=O)CC([O])=O + [CH2][N+](=O)[O-]                   3.837
C-C   [CH3] (methyl radical) + O=[C]CC(=O)OC[N+](=O)[O-]    3.734
C-C   C[C]=O (acetyl radical) + [CH2]C(=O)OC[N+](=O)[O-]    3.382
C-N   [CH2]OC(=O)CC(C)=O + O=[N+][O-]                       2.566